Calculated isomers (isolated molecules, 298.15 K, from a machine-learned potential, ±1.1 kJ/mol):

C15H19N5S2:

isomer	enthalpy above the lowest of these (kJ/mol)
CSC[C@@](C)(C#C/N=C\c1cn(C(C)C)nn1)c1nccs1	0
CSC[C@@](C)(C#C/N=C/c1cn(C(C)C)nn1)c1nccs1	11

C5H9ClSi:

isomer	enthalpy above the lowest of these (kJ/mol)
[SiH3]/C=C/C=C/CCl	0
[SiH3]/C=C\C=C/CCl	14
[SiH3]/C=C/C=C\CCl	7
[SiH3]/C=C\C=C\CCl	7

C11H23N3O2S:

isomer	enthalpy above the lowest of these (kJ/mol)
CN[C@@H]1NCC[C@@H]2[C@H]1CCCC[C@H]2S(N)(=O)=O	4
CN[C@@H]1NCC[C@H]2[C@H]1CCCC[C@@H]2S(N)(=O)=O	9
CN[C@@H]1NCC[C@H]2[C@@H]1CCCC[C@@H]2S(N)(=O)=O	0
CN[C@@H]1NCC[C@@H]2[C@@H]1CCCC[C@@H]2S(N)(=O)=O	9